Acidities (computed, gas phase, 298.15 K, machine-learned potential, ±0.5 kcal/mol):

**Cc1ccc(CS(N)(=O)=O)cc1**

ion formed,atom,deprotonation enthalpy (kcal/mol)
Cc1ccc(CS([NH-])(=O)=O)cc1,N,343.2
Cc1ccc([CH-]S(N)(=O)=O)cc1,C,355.2

**Brc1ccc2c(Br)c[nH]c2c1**

ion formed,atom,deprotonation enthalpy (kcal/mol)
Brc1ccc2c(Br)c[n-]c2c1,N,335.0

**CNCC#N**

ion formed,atom,deprotonation enthalpy (kcal/mol)
CN[CH-]C#N,C,374.7
C[N-]CC#N,N,376.8